# Computed tautomers (isolated molecules, 298.15 K, ±0.4 to 1 kcal/mol)

| tautomer A | tautomer B | ΔH (A to B) (kcal/mol) | ΔG (A to B) (kcal/mol) |
| --- | --- | --- | --- |
| CC(C)COC(=O)CCO | CC(C)COC(O)=CCO | 26.2 | 26.4 |
| NNc1nc(CO)ns1 | NN=c1nc(CO)[nH]s1 | 13.7 | 12.9 |
| NNc1nc(CO)ns1 | NN=c1[nH]c(CO)ns1 | 7.7 | 6.8 |
| NCc1cc(Cc2ccccc2)[nH]n1 | NCc1cc(Cc2ccccc2)n[nH]1 | -1.3 | -0.9 |
| N#CC(N)C(=O)OCF | N#CC(=N)C(O)OCF | 16.1 | 16.4 |
| N#CC(N)C(=O)OCF | N#CC(N)=C(O)OCF | 15.9 | 15.9 |
| COC(=O)COC(=O)C(O)Br | COC(O)=COC(=O)C(O)Br | 26.7 | 26.8 |
| COC(=O)COC(=O)C(O)Br | COC(O)=COC(O)=C(O)Br | 56.7 | 56.6 |
| COC(=O)COC(=O)C(O)Br | COC(=O)COC(O)C(=O)Br | 11.7 | 11.5 |
| COC(=O)COC(=O)C(O)Br | COC(O)=COC(O)C(=O)Br | 37.1 | 36.4 |
| CC=CC(=O)CC#N | C=CCC(O)=CC#N | 6.9 | 7.3 |
| CC=CC(=O)CC#N | CC=CC(O)=CC#N | 3.8 | 4.2 |
| CC=CC(=O)CC#N | C=CCC(=O)CC#N | 3.9 | 3.9 |
| CC=CC(=O)CC#N | C=CC=C(O)CC#N | 9.0 | 9.2 |
| COC(=O)c1ccccc1NC(C)=O | C=C(O)N=C1C=CC=CC1C(=O)OC | 56.9 | 56.6 |
| COC(=O)c1ccccc1NC(C)=O | C=C(O)N=C1CC=CC=C1C(=O)OC | 54.9 | 55.2 |
| COC(=O)c1ccccc1NC(C)=O | C=C(O)Nc1ccccc1C(=O)OC | 25.2 | 25.8 |
| COC(=O)c1ccccc1NC(C)=O | COC(=O)c1ccccc1N=C(C)O | 14.5 | 14.7 |
| CC(C)C1Oc2ccc(O)c(S(=O)(=O)Nc3cnsc3)c2C1N | CC(C)C1OC2=C(C1N)C(S(=O)(=O)Nc1cnsc1)C(=O)C=C2 | 20.9 | 19.7 |